Calculated acidities of CC(=O)c1ccc2c(C=O)c[nH]c2c1 (gas phase, 298.15 K, ±0.03 eV):

ion formed: atom | deprotonation enthalpy (eV)
CC(=O)c1ccc2c(C=O)c[n-]c2c1: N | 14.213
[CH2-]C(=O)c1ccc2c(C=O)c[nH]c2c1: C | 15.601